# Electron affinities of radicals (computed, gas phase, 298.15 K, ±0.02 eV)

radical,anion,electron affinity (eV)
[CH2]C(=O)Nc1ccc(N(C)C)nc1,[CH2-]C(=O)Nc1ccc(N(C)C)nc1,1.920
[CH2]C(=O)Nc1ccc(F)nc1,[CH2-]C(=O)Nc1ccc(F)nc1,2.202
CC(=O)[N]c1ccc(N(C)C)nc1,CC(=O)[N-]c1ccc(N(C)C)nc1,2.476
CC(=O)[N]c1ccc(F)nc1,CC(=O)[N-]c1ccc(F)nc1,3.039